## Reaction energies (calculated, gas phase, 298.15 K, machine-learned potential, ±2 kJ/mol)

| reaction | ΔH (kJ/mol) |
| --- | --- |
| CC(C)(N)CF + C ⇌ CC(C)N + CCF | 25 |
| CC(C)(N)CF + ClCl ⇌ CC(C)(N)C(F)Cl + Cl | -134 |
| CC(C)(N)CF + C ⇌ CC(C)(C)N + CF | 27 |
| CC(C)(N)CF + ClCl ⇌ CC(N)(CF)CCl + Cl | -120 |
| CC(C)(N)CS + ClCl ⇌ CC(N)(CS)CCl + Cl | -124 |
| CC(C)(N)CS + C ⇌ CC(C)N + CCS | 28 |
| CC(C)(N)CS + ClCl ⇌ CC(C)(N)C(S)Cl + Cl | -119 |
| CC(C)(N)CS(C)(=O)=O + C ⇌ CC + CC(N)CS(C)(=O)=O | 23 |
| CC(C)(N)CS(C)(=O)=O + ClCl ⇌ CC(C)(N)C(Cl)S(C)(=O)=O + Cl | -106 |
| CC(C)(N)CS(C)(=O)=O + ClCl ⇌ CC(C)(N)CS(=O)(=O)CCl + Cl | -96 |
| CC(C)(N)C[N+](=O)[O-] + ClCl ⇌ CC(N)(CCl)C[N+](=O)[O-] + Cl | -117 |
| CC(C)(N)C[N+](=O)[O-] + C ⇌ CC(C)(C)N + C[N+](=O)[O-] | 20 |
| CC(C)(N)C[N+](=O)[O-] + ClCl ⇌ CC(C)(N)C(Cl)[N+](=O)[O-] + Cl | -108 |
| CC(C)(N)C[N+](=O)[O-] + 3 [H][H] ⇌ CC(C)(N)CN + 2 O | -431 |
| CC(C)(N)C[N+](=O)[O-] + C ⇌ CC + CC(N)C[N+](=O)[O-] | 28 |